Conformers (computed, gas phase, atoms numbered as in the SMILES, hydrogens last, machine-learned potential, ±0.1 kcal/mol)

C#CC[C@H]1CC[C@@H]1CN

conformer,shape,ΔE (kcal/mol)
1,C2-C3-C4-C5 -54°; C6-C7-C8-N9 -170°; C7-C8-N9-H21 -64°,0.00
2,C2-C3-C4-C5 177°; C6-C7-C8-N9 -178°; C7-C8-N9-H21 53°,0.41
3,C2-C3-C4-C5 66°; C6-C7-C8-N9 -172°; C7-C8-N9-H21 -68°,0.57
4,C2-C3-C4-C5 -172°; C6-C7-C8-N9 66°; C7-C8-N9-H21 61°,0.74
5,C2-C3-C4-C5 68°; C6-C7-C8-N9 67°; C7-C8-N9-H21 59°,1.07

C#CC[C@H]1CC[C@@H]1F

conformer,shape,ΔE (kcal/mol)
1,C2-C3-C4-C5 -52°,0.00
2,C2-C3-C4-C5 67°,0.56
3,C2-C3-C4-C5 -168°,3.06